**Computed tautomers (gas phase, 298.15 K, ±2 kJ/mol)**

tautomer A: tautomer B; ΔH (A to B) (kJ/mol); ΔG (A to B) (kJ/mol)
C#CCN1C(=O)CC(=O)NC1=O: C#CCn1c(O)cc(=O)[nH]c1=O; 43; 46
C#CCN1C(=O)CC(=O)NC1=O: C#CCn1c(O)cc(O)nc1=O; 84; 89
C#CCN1C(=O)CC(=O)NC1=O: C#CCN1C(=O)CC(O)=NC1=O; 56; 58
C#CCN1C(=O)CC(=O)NC1=O: C#CCn1c(O)cc(=O)nc1O; 124; 127
C=CCN1C(=O)CC(=O)NC1=O: C=CCn1c(O)cc(=O)nc1O; 122; 126
C=CCN1C(=O)CC(=O)NC1=O: C=CCN1C(=O)CC(O)=NC1=O; 57; 58
C=CCN1C(=O)CC(=O)NC1=O: C=CCn1c(O)cc(=O)[nH]c1=O; 44; 47
C=CCN1C(=O)CC(=O)NC1=O: C=CCn1c(=O)cc(O)[nH]c1=O; 40; 42
C=CN1C(=O)CC(=O)NC1=O: C=Cn1c(=O)cc(O)[nH]c1=O; 36; 38
C=CN1C(=O)CC(=O)NC1=O: C=CN1C(=O)CC(=O)N=C1O; 78; 80
C=CN1C(=O)CC(=O)NC1=O: C=CN1C(=O)CC(O)=NC1=O; 56; 57
C=CN1C(=O)CC(=O)NC1=O: C=Cn1c(O)cc(O)nc1=O; 85; 88
CC(=O)ON1C(=O)CC(=O)NC1=O: C=C(O)On1c(=O)cc(O)[nH]c1=O; 143; 149
CC(=O)ON1C(=O)CC(=O)NC1=O: CC(=O)ON1C(=O)CC(=O)N=C1O; 80; 80
CC(=O)ON1C(=O)CC(=O)NC1=O: C=C(O)ON1C(=O)CC(=O)N=C1O; 188; 192
CC(=O)ON1C(=O)CC(=O)NC1=O: CC(=O)On1c(O)cc(O)nc1=O; 80; 84
CC(C)(C)N1C(=O)CC(=O)NC1=O: CC(C)(C)n1c(O)cc(=O)nc1O; 135; 138
CC(C)(C)N1C(=O)CC(=O)NC1=O: CC(C)(C)N1C(=O)CC(=O)N=C1O; 82; 82
CC(C)(C)N1C(=O)CC(=O)NC1=O: CC(C)(C)N1C(=O)CC(O)=NC1=O; 56; 57
CC(C)(C)N1C(=O)CC(=O)NC1=O: CC(C)(C)n1c(O)nc(O)cc1=O; 74; 78
COC(=O)N1C(=O)CC(=O)NC1=O: COC(=O)n1c(O)cc(=O)nc1O; 111; 117
COC(=O)N1C(=O)CC(=O)NC1=O: COC(=O)N1C(=O)CC(=O)N=C1O; 76; 78
COC(=O)N1C(=O)CC(=O)NC1=O: COC(=O)n1c(O)cc(O)nc1=O; 61; 67
COC(=O)N1C(=O)CC(=O)NC1=O: COC(=O)n1c(=O)cc(O)[nH]c1=O; 38; 40
COc1ccc(N2C(=O)CC(=O)NC2=O)cc1: COc1ccc(-n2c(O)nc(O)cc2=O)cc1; 62; 66
COc1ccc(N2C(=O)CC(=O)NC2=O)cc1: COc1ccc(-n2c(O)cc(O)nc2=O)cc1; 73; 77
COc1ccc(N2C(=O)CC(=O)NC2=O)cc1: COc1ccc(-n2c(=O)cc(O)[nH]c2=O)cc1; 40; 43
COc1ccc(N2C(=O)CC(=O)NC2=O)cc1: COc1ccc(-n2c(O)cc(=O)nc2O)cc1; 114; 117
CS(=O)(=O)N1C(=O)CC(=O)NC1=O: CS(=O)(=O)N1C(=O)CC(O)=NC1=O; 54; 54
CS(=O)(=O)N1C(=O)CC(=O)NC1=O: CS(=O)(=O)n1c(=O)cc(O)[nH]c1=O; 43; 44
CS(=O)(=O)N1C(=O)CC(=O)NC1=O: CS(=O)(=O)n1c(O)cc(=O)nc1O; 103; 107
CS(=O)(=O)N1C(=O)CC(=O)NC1=O: CS(=O)(=O)n1c(O)nc(O)cc1=O; 46; 50
C[Si](C)(C)N1C(=O)CC(=O)NC1=O: C[Si](C)(C)n1c(O)cc(=O)nc1O; 121; 124
C[Si](C)(C)N1C(=O)CC(=O)NC1=O: C[Si](C)(C)n1c(O)cc(=O)[nH]c1=O; 39; 42
C[Si](C)(C)N1C(=O)CC(=O)NC1=O: C[Si](C)(C)n1c(=O)cc(O)[nH]c1=O; 42; 44
C[Si](C)(C)N1C(=O)CC(=O)NC1=O: C[Si](C)(C)N1C(=O)CC(=O)N=C1O; 75; 77
N#CCN1C(=O)CC(=O)NC1=O: N#CCn1c(O)cc(=O)[nH]c1=O; 43; 46
N#CCN1C(=O)CC(=O)NC1=O: N#CCn1c(O)nc(O)cc1=O; 63; 67
N#CCN1C(=O)CC(=O)NC1=O: N#CCn1c(O)cc(=O)nc1O; 126; 129
N#CCN1C(=O)CC(=O)NC1=O: N#CCN1C(=O)CC(O)=NC1=O; 54; 55
N#Cc1ccc(N2C(=O)CC(=O)NC2=O)cc1: N#Cc1ccc(-n2c(O)nc(O)cc2=O)cc1; 61; 65
N#Cc1ccc(N2C(=O)CC(=O)NC2=O)cc1: N#Cc1ccc(-n2c(=O)cc(O)[nH]c2=O)cc1; 35; 38
N#Cc1ccc(N2C(=O)CC(=O)NC2=O)cc1: N#Cc1ccc(N2C(=O)CC(O)=NC2=O)cc1; 55; 56
N#Cc1ccc(N2C(=O)CC(=O)NC2=O)cc1: N#Cc1ccc(-n2c(O)cc(=O)[nH]c2=O)cc1; 40; 43